**Calculated torsional energies of O=C1OCC[C@@H]1Oc1ccccc1 (gas phase, the rest relaxed at each angle, atoms numbered as in the SMILES, hydrogens last, from a machine-learned potential, ±0.4 kJ/mol)**

| C6-O7-C8-C9 angle (degrees) | relative energy (kJ/mol) |
| --- | --- |
| 0 | 1.3 |
| 30 | 0.0 |
| 60 | 3.4 |
| 90 | 6.7 |
| 120 | 7.1 |
| 150 | 6.9 |
| 180 | 1.5 |
| 210 | 0.1 |
| 240 | 3.7 |
| 270 | 6.8 |
| 300 | 7.3 |
| 330 | 6.4 |